Computed binding of pairs of molecules (isolated molecules, best geometry found, against the relaxed molecules far apart, ±0.1 kcal/mol)

{"pair": "carbon dioxide, O=C=O with naphthalene, c1ccc2ccccc2c1", "binding_energy_kcal_per_mol": 3.0}
{"pair": "chlorine, ClCl with cyclopentadiene, C1=CCC=C1", "binding_energy_kcal_per_mol": 3.7}
{"pair": "N#C[SiH2]CCN with pyridine, c1ccncc1", "binding_energy_kcal_per_mol": 5.1}